## Acidities of Oc1ccc2cc(S)oc2c1, computed (isolated molecules, 298.15 K, ±2 kJ/mol)

{"ion_formed": "Oc1ccc2cc([S-])oc2c1", "atom": "S", "deprotonation_enthalpy_kj_per_mol": 1377.3}
{"ion_formed": "[O-]c1ccc2cc(S)oc2c1", "atom": "O", "deprotonation_enthalpy_kj_per_mol": 1429.7}